**Calculated heats of reaction (isolated molecules, 298.15 K, from a machine-learned potential, ±0.03 eV)**

{"reaction": "FC(F)(F)C1CCN(S)CC1 + ClCl -> FC(F)(F)C1CCN(S)C(Cl)C1 + Cl", "heat_of_reaction_ev": -1.585, "delta_g_ev": -1.561}
{"reaction": "FC(F)(F)C1CCN(S)CC1 + ClCl -> FC(F)(F)C1(Cl)CCN(S)CC1 + Cl", "heat_of_reaction_ev": -1.271, "delta_g_ev": -1.230}
{"reaction": "FC(F)(F)C1CCN(S)CC1 + C -> CC1CCN(S)CC1 + FC(F)F", "heat_of_reaction_ev": 0.522, "delta_g_ev": 0.428}
{"reaction": "FC(F)(F)C1CCNCC1 + C -> CC1CCNCC1 + FC(F)F", "heat_of_reaction_ev": 0.424, "delta_g_ev": 0.348}
{"reaction": "FC(F)(F)C1CCNCC1 + ClCl -> FC(F)(F)C1(Cl)CCNCC1 + Cl", "heat_of_reaction_ev": -1.176, "delta_g_ev": -1.128}
{"reaction": "FC(F)(F)C1CCNCC1 + ClCl -> FC(F)(F)C1CCNC(Cl)C1 + Cl", "heat_of_reaction_ev": -1.360, "delta_g_ev": -1.340}
{"reaction": "FC(F)(F)N1CCC(Cc2ccccc2)CC1 + O[N+](=O)[O-] -> O=[N+]([O-])c1cccc(CC2CCN(C(F)(F)F)CC2)c1 + O", "heat_of_reaction_ev": -1.329, "delta_g_ev": -1.252}
{"reaction": "FC(F)(F)N1CCC(Cc2ccccc2)CC1 + ClCl -> FC(F)(F)N1CCC(Cc2ccccc2Cl)CC1 + Cl", "heat_of_reaction_ev": -1.307, "delta_g_ev": -1.266}
{"reaction": "FC(F)(F)N1CCC(Cc2ccccc2)CC1 + O[N+](=O)[O-] -> O=[N+]([O-])c1ccc(CC2CCN(C(F)(F)F)CC2)cc1 + O", "heat_of_reaction_ev": -1.329, "delta_g_ev": -1.256}
{"reaction": "FC(F)(F)N1CCC(Cc2ccccc2)CC1 + C -> CC1CCN(C(F)(F)F)CC1 + Cc1ccccc1", "heat_of_reaction_ev": 0.142, "delta_g_ev": -0.003}
{"reaction": "FC(F)(F)N1CCC(Cl)CC1 + ClCl -> FC(F)(F)N1CCC(Cl)(Cl)CC1 + Cl", "heat_of_reaction_ev": -1.239, "delta_g_ev": -1.204}
{"reaction": "FC(F)(F)N1CCC(Cl)CC1 -> FC(F)(F)N1CC=CCC1 + Cl", "heat_of_reaction_ev": 0.713, "delta_g_ev": 0.230}
{"reaction": "FC(F)(F)N1CCC(Cl)CC1 + O -> OC1CCN(C(F)(F)F)CC1 + Cl", "heat_of_reaction_ev": 0.233, "delta_g_ev": 0.252}
{"reaction": "FC(F)(F)N1CCC(Cl)CC1 + ClCl -> FC(F)(F)N1CCC(Cl)CC1Cl + Cl", "heat_of_reaction_ev": -1.358, "delta_g_ev": -1.331}